Calculated enthalpies of isomers of C14H17N5O3S2 (isolated molecules, 298.15 K, from a machine-learned potential, ±4 kJ/mol):

| isomer | enthalpy above the lowest of these (kJ/mol) |
| --- | --- |
| O=C(Nc1cccnc1)[C@H]1CC[C@H](S(=O)(=O)c2nncs2)CCN1 | 27 |
| CSc1ncc(C(N)=O)c(SCc2ccnc(OCNO)n2)c1C | 0 |